Proton affinities (computed, isolated molecules, 298.15 K, from a machine-learned potential, ±2 kJ/mol)

COCNC(=O)OCF

ion formed	atom	proton affinity (kJ/mol)
COCNC(=[OH+])OCF	O	831

COCNC(=O)OCN

ion formed	atom	proton affinity (kJ/mol)
COCNC(=O)OC[NH3+]	N	906
COCNC(=[OH+])OCN	O	900

COCNC(=O)OCN(C)C

ion formed	atom	proton affinity (kJ/mol)
COCNC(=O)OC[NH+](C)C	N	958

COCNC(=O)OCO

ion formed	atom	proton affinity (kJ/mol)
COCNC(=[OH+])OCO	O	867

COCNC(=O)OCOC

ion formed	atom	proton affinity (kJ/mol)
COCNC(=[OH+])OCOC	O	885
COCNC(=O)[OH+]COC	O	801

COCNC(=O)OCOC(C)=O

ion formed	atom	proton affinity (kJ/mol)
COCNC(=[OH+])OCOC(C)=O	O	891
C[OH+]CNC(=O)OCOC(C)=O	O	864